# Geometry (computed, isolated molecules, Å, at the energy minimum)

29
C9H10N6O4
O 4.3968 0.9247 -1.9692
C -1.1963 -2.1910 1.7023
C 0.2270 -0.0667 1.5861
N -1.3804 -0.9620 -1.4836
H -1.4063 0.0777 2.8259
O 1.3094 0.3845 1.2471
H 2.2366 -0.0921 -2.3301
C -0.5298 -0.3177 -2.1747
H -0.1265 1.2238 3.1140
N -0.4780 0.4147 2.6351
C -1.5761 -0.6124 -0.0811
H 0.3264 -1.6706 0.2193
C 1.7192 0.7312 -1.8640
N 0.4781 2.8712 -0.7047
H -1.2341 -3.1680 1.2117
C -0.4420 -1.1924 0.8213
C -2.8370 -1.2800 0.4830
H -0.7829 -2.3032 2.7009
O 4.4307 2.7116 -0.7300
H -3.7006 -0.6227 0.5210
O -2.5055 -1.6513 1.8147
C 2.3817 1.8010 -1.3132
H -0.3706 -0.6439 -3.2002
N 1.8005 2.8417 -0.7570
N -0.2454 1.8645 -1.1525
H -1.6367 0.4667 0.0419
N 3.8669 1.8256 -1.3317
C 0.3445 0.8004 -1.7165
H -3.0695 -2.1651 -0.1160
SMILES: NC(=O)[C@H]1COC[C@@H]1/N=C\c1cc([N+](=O)[O-])nnn1